Electron affinities of radicals, computed (gas phase, 298.15 K, from a machine-learned potential, ±2 kJ/mol)

| radical | anion | electron affinity (kJ/mol) |
| --- | --- | --- |
| O=C(Oc1ccncc1)[C]1CCCC1 | O=C(Oc1ccncc1)[C-]1CCCC1 | 198 |
| O=C(OC1=CC=N[N]1)c1ccccc1 | O=C(Oc1ccn[n-]1)c1ccccc1 | 296 |
| [O]B(O)c1cc(OC(=O)c2ccccc2)ccn1 | O=C(Oc1ccnc(B([O-])O)c1)c1ccccc1 | 321 |